Computed geometry (gas phase, Å, at the energy minimum)

C#C[C@@H](CCO)C(=O)NCC=C, C9H13NO2

25
C#C[C@@H](CCO)C(=O)NCC=C C9H13NO2
H 2.4630 0.5058 0.7725
O 0.2766 -0.3141 1.7682
H 0.2709 -1.2694 -1.2207
H -0.5227 2.0746 1.1046
H 3.1144 -0.8351 -3.1819
H 1.0353 1.4129 2.4690
C 0.4768 2.5049 1.0056
H 0.5049 1.9366 -1.0687
C -2.4521 -1.3189 0.0854
H -4.4177 -1.1649 -0.6559
N -0.0306 -1.2509 -0.2615
C 2.2623 -0.0499 -1.2327
H -2.5034 -0.4038 0.6635
C -3.4955 -1.7266 -0.6329
O 1.2101 2.3237 2.1985
H -1.1913 -2.9580 -0.4580
H 0.3610 3.5778 0.8579
C 2.7004 -0.4697 -2.2748
C 1.6890 0.4730 0.0052
H 2.0508 2.5223 -0.4653
C -1.1558 -2.0665 0.1657
C 1.1814 1.9161 -0.2116
C 0.5876 -0.4115 0.5851
H -0.9590 -2.3674 1.1939
H -3.4564 -2.6408 -1.2112

Rotational constants (GHz): 1.113, 0.621, 0.472

c1ccc(/N=N/[C@@H]2NCCCCCO2)cc1, C12H17N3O

33
c1ccc(/N=N/[C@@H]2NCCCCCO2)cc1 C12H17N3O
N 0.5893 -0.2773 -0.1795
C -1.5109 0.5178 1.6395
H -0.2501 -2.1532 -1.5048
H 3.9704 -4.6765 -0.9087
C -2.4193 2.8146 0.9390
C 0.7985 -3.9960 -1.9027
C 3.0475 -4.1302 -1.0399
O 0.1118 1.8974 -0.5127
C 0.6209 1.0459 0.4659
C 2.9190 -2.8466 -0.5202
C 0.6611 -2.7189 -1.3820
H 0.3837 0.6792 2.4262
C -1.5749 3.5745 -0.0824
H 0.4300 3.8845 -0.7930
N -0.1551 1.0696 1.6671
H 2.0854 -5.7003 -2.1396
H -1.9653 3.3826 -1.0848
C 1.7284 -2.1497 -0.6865
H -0.0217 -4.4452 -2.4445
H 3.7267 -2.3704 0.0173
C 1.9880 -4.7045 -1.7312
H -2.0585 3.0365 1.9465
H -2.2545 1.0541 -0.3081
H -3.4649 0.9211 0.9504
H -1.6748 4.6486 0.0960
H 1.6558 1.2937 0.7282
H -1.5271 -0.5385 1.3555
N 1.6966 -0.8391 -0.1133
H -1.8750 0.5884 2.6659
C -0.0961 3.2434 -0.0844
H -3.4351 3.2085 0.8789
C -2.4616 1.2937 0.7343
H 0.3315 3.3924 0.9078

Rotational constants (GHz): 1.459, 0.229, 0.220

C=C(CO/C=C\[C@@H]1CO1)C(N)=O, C8H11NO3

23
C=C(CO/C=C\[C@@H]1CO1)C(N)=O C8H11NO3
H 0.7463 2.3042 -0.6816
H 0.1343 -0.0299 1.9343
H -4.1240 -2.2565 -0.1808
C 0.6629 1.7055 0.2269
H -2.7691 -0.1482 -0.1255
C -2.5630 -0.8709 -0.9046
N 0.9996 -0.0520 2.4469
O -0.3722 0.7263 0.0653
H 4.0297 0.9129 0.1127
H 0.3091 2.3438 1.0340
O 3.2549 -0.0135 2.2569
H 3.0148 1.9053 -1.0934
C -1.2134 -0.8368 -1.4863
H -2.9438 -2.9859 -1.3869
C -0.2197 -0.0731 -1.0327
C 2.1598 0.2876 1.8221
O -3.6362 -1.0328 -1.8479
C 1.9966 1.1063 0.5694
H 1.0850 -0.6793 3.2267
H 0.7628 -0.0697 -1.4868
C 3.0745 1.3183 -0.1873
H -1.0217 -1.4659 -2.3437
C -3.3671 -2.0958 -0.9378

Rotational constants (GHz): 2.148, 0.391, 0.361

CC(C)C=C=CC(N)=O, C7H11NO

20
CC(C)C=C=CC(N)=O C7H11NO
H -1.8274 0.4533 1.1820
H 2.6386 0.2168 -0.4780
H 1.9274 2.2801 0.7366
C 0.0293 -1.1153 0.7362
C 1.0172 -0.2599 0.7773
C 1.4606 1.9767 -0.2001
H -3.5319 0.1598 1.2015
H 1.4706 -0.0454 1.7406
C -2.4117 -1.4830 0.8181
H 1.0066 -1.0174 -1.8952
H 1.3492 0.5831 -2.5610
C 0.9048 0.0525 -1.7199
C -0.9960 -1.9313 0.6839
C 1.5755 0.4695 -0.4213
H -0.8714 -2.9958 0.5407
H 0.4112 2.2732 -0.1689
H 1.9413 2.5207 -1.0124
O -3.3288 -2.2801 0.7650
N -2.6047 -0.1440 0.9698
H -0.1604 0.2866 -1.6949

Rotational constants (GHz): 3.390, 0.762, 0.731